Conformers (calculated, gas phase, atoms numbered as in the SMILES, hydrogens last, ±0.4 kJ/mol)

FC(F)(F)[C@H]1CO[C@@H]2CCCC[C@H]21

conformer: shape, energy above the lowest (kJ/mol)
1: F1-C2-C5-C6 177°; O7 on C8 equatorial; C5 on C13 equatorial, 0.0
2: F1-C2-C5-C6 57°, 24.6

CCCNC(=O)[C@H](N)[Si](C)(C)C

1: C1-C2-C3-N4 -64°; C2-C3-N4-C5 -84°; C3-N4-C5-O6 -2°; N4-C5-C7-N8 13°; C5-C7-N8-H22 80°, 0.0
2: C1-C2-C3-N4 64°; C2-C3-N4-C5 163°; C3-N4-C5-O6 -6°; N4-C5-C7-N8 14°; C5-C7-N8-H22 -164°, 5.1
3: C1-C2-C3-N4 63°; C2-C3-N4-C5 -110°; C3-N4-C5-O6 1°; N4-C5-C7-N8 -7°; C5-C7-N8-H22 -95°; hydrogen bond N4-H···N8 2.12 Å, 6.0
4: C1-C2-C3-N4 63°; C2-C3-N4-C5 80°; C3-N4-C5-O6 4°; N4-C5-C7-N8 -4°; C5-C7-N8-H22 -93°; hydrogen bond N4-H···N8 2.13 Å, 6.5
5: C1-C2-C3-N4 178°; C2-C3-N4-C5 -84°; C3-N4-C5-O6 -2°; N4-C5-C7-N8 -3°; C5-C7-N8-H22 -102°; hydrogen bond N4-H···N8 2.13 Å, 6.6

CC(C)(C)CC(=O)OC(=O)CCCO

1: C1-C2-C5-C6 176°; C2-C5-C6-O7 79°; C5-C6-O8-C9 -175°; C6-O8-C9-O10 41°; O8-C9-C11-C12 129°, 0.0
2: C1-C2-C5-C6 60°; C2-C5-C6-O7 6°; C5-C6-O8-C9 -144°; C6-O8-C9-O10 24°; O8-C9-C11-C12 -169°; hydrogen bond O14-H···O10 2.26 Å, 1.2
3: C1-C2-C5-C6 -59°; C2-C5-C6-O7 -8°; C5-C6-O8-C9 -81°; C6-O8-C9-O10 1°; O8-C9-C11-C12 -179°, 4.5
4: C1-C2-C5-C6 54°; C2-C5-C6-O7 27°; C5-C6-O8-C9 -45°; C6-O8-C9-O10 -10°; O8-C9-C11-C12 171°; hydrogen bond O14-H···O10 2.24 Å, 5.5
5: C1-C2-C5-C6 55°; C2-C5-C6-O7 32°; C5-C6-O8-C9 -48°; C6-O8-C9-O10 -9°; O8-C9-C11-C12 173°; hydrogen bond O14-H···O10 1.91 Å, 7.4

CC#C[C@H]1[C@@H]2CCC[C@H]12

1: differs in other angles, 0.0
2: differs in other angles, 14.1

COC/C=C/C=C/C=C/c1ccc([N+](=O)[O-])cc1

1: C1-O2-C3-C4 177°; O2-C3-C4-C5 -2°; C4-C5-C6-C7 179°; C6-C7-C8-C9 179°; C8-C9-C10-C11 -6°, 0.0
2: C1-O2-C3-C4 -69°; O2-C3-C4-C5 123°; C4-C5-C6-C7 -180°; C6-C7-C8-C9 180°; C8-C9-C10-C11 4°, 0.8
3: C1-O2-C3-C4 177°; O2-C3-C4-C5 125°; C4-C5-C6-C7 -180°; C6-C7-C8-C9 180°; C8-C9-C10-C11 -5°, 1.8
4: C1-O2-C3-C4 -75°; O2-C3-C4-C5 -115°; C4-C5-C6-C7 179°; C6-C7-C8-C9 179°; C8-C9-C10-C11 175°, 6.9

COC/C=C/C=C\C=C/c1ccc([N+](=O)[O-])cc1

1: C1-O2-C3-C4 -178°; O2-C3-C4-C5 1°; C4-C5-C6-C7 -178°; C6-C7-C8-C9 -174°; C8-C9-C10-C11 38°, 0.0
2: C1-O2-C3-C4 69°; O2-C3-C4-C5 -125°; C4-C5-C6-C7 179°; C6-C7-C8-C9 172°; C8-C9-C10-C11 144°, 1.8
3: C1-O2-C3-C4 69°; O2-C3-C4-C5 -121°; C4-C5-C6-C7 -179°; C6-C7-C8-C9 -173°; C8-C9-C10-C11 -143°, 1.9
4: C1-O2-C3-C4 -178°; O2-C3-C4-C5 -126°; C4-C5-C6-C7 178°; C6-C7-C8-C9 173°; C8-C9-C10-C11 -39°, 2.8
5: C1-O2-C3-C4 -175°; O2-C3-C4-C5 -120°; C4-C5-C6-C7 -161°; C6-C7-C8-C9 45°; C8-C9-C10-C11 -135°, 4.1